## Conformers (computed, gas phase, atoms numbered as in the SMILES, hydrogens last, ±0.1 kcal/mol)

### CC[C@H]1CC[C@H]2CCCS[C@@H]2C1

conformer	shape	energy above the lowest (kcal/mol)
1	C1-C2-C3-C4 178°	0.00
2	C1-C2-C3-C4 68°	0.20
3	C1-C2-C3-C4 60°	0.49
4	C1-C2-C3-C4 174°	0.54
5	C1-C2-C3-C4 61°	0.56

### CC[C@H]1CC[C@@H]2CCCS[C@@H]2C1

conformer	shape	energy above the lowest (kcal/mol)
1	C1-C2-C3-C4 174°; C2 on C3 equatorial; C7 on C6 equatorial; S10 on C11 axial; C5 on C6 axial; C12 on C11 equatorial	0.00
2	C1-C2-C3-C4 62°; C2 on C3 equatorial; C7 on C6 equatorial; S10 on C11 axial; C5 on C6 axial; C12 on C11 equatorial	0.00
3	C1-C2-C3-C4 -63°; C2 on C3 equatorial; C7 on C6 equatorial; S10 on C11 axial; C5 on C6 axial; C12 on C11 equatorial	0.93
4	C1-C2-C3-C4 64°	4.82
5	C1-C2-C3-C4 174°	4.83

### CC(=O)O[SiH2]CCC#N

conformer	shape	energy above the lowest (kcal/mol)
1	C1-C2-O4-Si5 174°; C2-O4-Si5-C6 -62°; O4-Si5-C6-C7 -55°; Si5-C6-C7-C8 68°	0.00
2	C1-C2-O4-Si5 174°; C2-O4-Si5-C6 70°; O4-Si5-C6-C7 -80°; Si5-C6-C7-C8 -172°	0.78
3	C1-C2-O4-Si5 176°; C2-O4-Si5-C6 61°; O4-Si5-C6-C7 -105°; Si5-C6-C7-C8 -67°	0.90
4	C1-C2-O4-Si5 177°; C2-O4-Si5-C6 59°; O4-Si5-C6-C7 34°; Si5-C6-C7-C8 59°	1.18
5	C1-C2-O4-Si5 177°; C2-O4-Si5-C6 62°; O4-Si5-C6-C7 43°; Si5-C6-C7-C8 176°	1.39

### O=C(O)N(O)c1ccc([N+](=O)[O-])cc1

conformer	shape	energy above the lowest (kcal/mol)
1	O1-C2-O3-H15 0°; O1-C2-N4-O5 0°; C2-N4-O5-H16 0°; C2-N4-C6-C7 180°; C8-C9-N10-O11 0°; hydrogen bond O5-H···O1 1.87 Å	0.00
2	O1-C2-O3-H15 -1°; O1-C2-N4-O5 -179°; C2-N4-O5-H16 -5°; C2-N4-C6-C7 -179°; C8-C9-N10-O11 1°	1.54
3	O1-C2-O3-H15 -174°; O1-C2-N4-O5 170°; C2-N4-O5-H16 119°; C2-N4-C6-C7 135°; C8-C9-N10-O11 1°; hydrogen bond O3-H···O5 1.91 Å	1.82